## Calculated geometry and vibrations (isolated molecules, Å, at the energy minimum)

### CCCOC(=O)[C@H](N)S(C)(=O)=O, C6H13NO4S

25
CCCOC(=O)[C@H](N)S(C)(=O)=O C6H13NO4S
H 0.755 1.468 1.627
H 2.386 2.094 1.764
H 2.356 2.676 -0.696
S -2.033 -0.599 -0.744
N 0.011 -1.843 -1.961
C -0.560 -1.687 -0.659
O 1.385 -0.435 -0.203
H -2.211 -0.551 1.602
H -0.710 -2.092 -2.627
H -3.737 -0.158 0.744
H 0.450 -0.983 -2.262
C 0.380 -1.086 0.365
C 1.681 1.625 1.074
O 0.179 -1.174 1.552
C 2.263 0.281 0.698
C 1.436 2.524 -0.130
H 3.184 0.392 0.130
H -3.198 -1.856 0.865
H 1.072 3.499 0.186
H 2.440 -0.341 1.572
H 0.689 2.089 -0.791
O -2.846 -1.141 -1.796
O -1.570 0.759 -0.826
C -2.876 -0.822 0.788
H -0.924 -2.638 -0.272

Vibrational wavenumbers, cm⁻¹: 36, 56, 64, 91, 121, 165, 177, 193, 225, 243, 271, 279, 291, 331, 353, 388, 467, 478, 495, 566, 624, 708, 775, 784, 809, 862, 884, 889, 942, 978, 983, 990, 1082, 1127, 1130, 1172, 1193, 1237, 1245, 1294, 1308, 1331, 1353, 1366, 1386, 1411, 1423, 1435, 1456, 1464, 1489, 1498, 1510, 1519, 1659, 1781, 3041, 3045, 3064, 3082, 3094, 3095, 3118, 3136, 3146, 3169, 3186, 3508, 3601
Zero-point energy: 128.2 kcal/mol
Entropy at 298.15 K (vibrations below 60 cm^-1 counted as 60): 489.6 J/(mol K)
Rotational constants (GHz): 1.312, 0.564, 0.534

### CC[C@H]1C[C@@H](O)[C@H](N(C)CCCO)[C@]1(/C=N\OCN)S(N)(=O)=O, C13H28N4O5S

51
CC[C@H]1C[C@@H](O)[C@H](N(C)CCCO)[C@]1(/C=N\OCN)S(N)(=O)=O C13H28N4O5S
H 0.763 3.767 -2.978
H -1.257 2.820 -3.705
C -0.376 -0.001 0.125
H -2.611 -0.348 1.501
N 0.643 1.360 -2.578
H 0.418 -0.622 2.045
H -0.057 4.257 -1.469
H -3.231 -1.689 0.543
H 2.672 2.060 -1.041
O 2.639 -2.131 -1.368
H 3.884 2.360 1.129
H -0.886 -1.997 2.453
H -0.543 1.227 3.116
H -1.674 -3.256 1.532
C -0.029 3.526 -2.273
C 3.141 1.205 -0.556
C -2.330 -1.282 1.005
N -1.391 -1.044 -0.101
H -1.466 -0.545 -2.143
C -1.840 -2.297 2.025
O 1.265 -2.495 0.657
C 0.112 0.296 1.542
H 4.730 0.834 0.871
H -2.449 -3.194 3.879
N -1.275 3.496 -2.954
O -0.912 0.958 2.272
H -2.733 0.223 -1.171
C 2.095 0.406 0.206
O 0.338 2.304 -1.600
H 1.929 1.308 2.189
H -2.975 -1.523 3.682
H 2.620 -0.415 0.701
H 1.198 -0.507 -2.873
C -2.143 -0.694 -1.306
H 0.689 -3.483 -2.149
O -4.088 -2.994 2.730
H -4.577 -2.290 2.303
H -0.768 0.957 -0.229
C 0.954 -0.251 -0.667
H 1.006 2.140 0.920
H 3.561 0.572 -1.340
S 1.387 -2.007 -0.683
C 0.931 0.208 -2.105
H -2.821 -1.508 -1.560
H -2.035 3.269 -2.329
H -0.576 -2.871 -1.178
C 1.333 1.166 1.288
C 4.258 1.678 0.366
N 0.280 -2.682 -1.685
C -2.833 -2.474 3.159
H 5.029 2.202 -0.197

Vibrational wavenumbers, cm⁻¹: 16, 23, 32, 43, 65, 75, 91, 102, 113, 127, 130, 138, 144, 167, 178, 184, 201, 212, 227, 236, 243, 251, 258, 268, 271, 283, 302, 310, 345, 357, 375, 408, 419, 426, 434, 456, 474, 492, 513, 530, 539, 553, 571, 584, 657, 669, 706, 761, 776, 797, 833, 845, 872, 883, 893, 901, 927, 938, 954, 959, 978, 995, 1002, 1018, 1030, 1058, 1066, 1084, 1094, 1106, 1112, 1125, 1132, 1145, 1153, 1158, 1165, 1176, 1183, 1202, 1209, 1219, 1233, 1271, 1286, 1288, 1294, 1317, 1320, 1341, 1356, 1366, 1369, 1378, 1391, 1391, 1392, 1398, 1403, 1412, 1413, 1417, 1418, 1428, 1445, 1467, 1478, 1498, 1501, 1502, 1503, 1508, 1510, 1512, 1514, 1519, 1535, 1673, 1675, 2961, 3015, 3018, 3032, 3035, 3040, 3050, 3053, 3059, 3068, 3078, 3082, 3084, 3095, 3107, 3109, 3118, 3118, 3128, 3136, 3148, 3186, 3493, 3526, 3619, 3622, 3838, 3858
Zero-point energy: 275.0 kcal/mol
Entropy at 298.15 K (vibrations below 60 cm^-1 counted as 60): 717.4 J/(mol K)
Rotational constants (GHz): 0.305, 0.183, 0.159

### NC/C(=N/O)NC(=O)c1c(O)sc(C(=O)O)c1/C(O)=N/O, C9H10N4O7S

31
NC/C(=N/O)NC(=O)c1c(O)sc(C(=O)O)c1/C(O)=N/O C9H10N4O7S
H 1.195 -2.388 3.313
H 2.186 -3.438 0.773
C 0.895 0.616 -0.639
O -2.341 2.229 0.321
H -0.611 5.500 -2.594
O 3.254 0.712 -1.247
O -1.999 -2.891 0.361
N -0.897 -3.519 0.960
H 1.126 -4.335 1.858
C 2.038 1.204 -1.195
H -3.641 0.810 0.419
H -2.211 3.074 -0.178
C 1.116 -0.736 -0.050
H 2.286 -1.687 2.309
C -0.225 1.520 -0.724
H -2.716 -3.500 0.546
C -0.678 3.886 -1.665
O -3.346 -0.080 0.164
N 1.920 -2.571 2.634
C 0.153 -2.785 0.876
N 0.075 -1.512 0.297
O -0.028 4.740 -2.465
N -2.060 0.066 -0.297
H 3.181 -0.138 -0.717
S 1.775 2.753 -1.852
O 2.292 -1.123 0.084
C 0.120 2.711 -1.352
C -1.593 1.259 -0.225
H -0.861 -1.177 0.043
C 1.400 -3.339 1.515
O -1.805 4.140 -1.272

Vibrational wavenumbers, cm⁻¹: 19, 24, 50, 65, 79, 101, 118, 128, 146, 165, 183, 196, 238, 248, 263, 306, 324, 332, 345, 351, 367, 380, 398, 416, 431, 439, 454, 470, 537, 566, 573, 590, 598, 634, 676, 703, 717, 772, 785, 794, 797, 820, 836, 857, 885, 900, 909, 940, 961, 985, 1012, 1065, 1119, 1129, 1187, 1195, 1234, 1266, 1316, 1328, 1363, 1370, 1395, 1407, 1414, 1424, 1444, 1482, 1493, 1509, 1552, 1604, 1647, 1668, 1678, 1700, 1735, 3015, 3088, 3146, 3214, 3246, 3515, 3609, 3643, 3774, 3856
Zero-point energy: 136.8 kcal/mol
Entropy at 298.15 K (vibrations below 60 cm^-1 counted as 60): 601.9 J/(mol K)
Rotational constants (GHz): 0.439, 0.203, 0.147

### NC/C(=N/O)NC(=O)c1c(O)sc(C(=O)O)c1/C(O)=N\O, C9H10N4O7S

31
NC/C(=N/O)NC(=O)c1c(O)sc(C(=O)O)c1/C(O)=N\O C9H10N4O7S
C 2.066 2.902 1.368
C 1.588 -1.687 -1.398
O 2.477 0.525 -0.080
C -0.728 -2.445 -1.647
N -0.020 2.596 2.456
C 1.270 0.268 0.036
H 3.091 -0.722 -0.985
O -2.554 0.043 -1.211
N 2.231 3.474 0.043
C 0.704 -0.869 -0.700
O -1.364 -1.492 1.675
H 2.923 2.267 1.575
H 2.044 3.699 2.107
H 2.382 2.742 -0.637
H -2.565 -4.637 -2.958
C -1.956 -3.172 -1.973
H 1.414 4.004 -0.229
O -1.713 -4.210 -2.802
H -0.488 0.659 0.998
O 2.897 -1.555 -1.488
C 0.793 2.126 1.581
H -3.364 0.332 -0.773
H -1.714 -1.359 2.559
O -1.181 1.798 2.543
C -1.848 -0.670 -0.318
H -1.717 2.287 3.170
N -2.235 -0.704 0.897
S 0.816 -2.982 -2.209
N 0.447 1.004 0.826
C -0.641 -1.322 -0.869
O -3.053 -2.900 -1.560

Vibrational wavenumbers, cm⁻¹: 17, 30, 40, 75, 80, 86, 99, 123, 137, 142, 150, 164, 186, 240, 252, 260, 281, 304, 331, 343, 347, 354, 359, 387, 390, 417, 448, 449, 453, 505, 523, 568, 579, 596, 609, 627, 655, 670, 708, 717, 774, 788, 793, 822, 858, 864, 884, 910, 934, 967, 1002, 1030, 1121, 1121, 1187, 1189, 1221, 1223, 1318, 1328, 1357, 1367, 1385, 1399, 1403, 1419, 1432, 1468, 1481, 1530, 1570, 1583, 1650, 1684, 1704, 1730, 1796, 3087, 3144, 3241, 3516, 3548, 3610, 3770, 3780, 3838, 3854
Zero-point energy: 136.4 kcal/mol
Entropy at 298.15 K (vibrations below 60 cm^-1 counted as 60): 621.9 J/(mol K)
Rotational constants (GHz): 0.462, 0.211, 0.160